Bond dissociation enthalpy by substituent (computed, gas phase, 298.15 K, ±2 kJ/mol):

| substituent | molecule | product | bond dissociation enthalpy (kJ/mol) |
| --- | --- | --- | --- |
| carbamoyl | CN(C)c1cc(C(N)=O)on1 | CN(C)c1[c]c(C(N)=O)on1 + [H] | 508.8 |
| aminomethyl | CN(C)c1cc(CN)on1 | CN(C)c1[c]c(CN)on1 + [H] | 502.9 |
| amino | CN(C)c1cc(N)on1 | CN(C)c1[c]c(N)on1 + [H] | 505.2 |
| formyl | CN(C)c1cc(C=O)on1 | CN(C)c1[c]c(C=O)on1 + [H] | 507.7 |
| carboxy | CN(C)c1cc(C(=O)O)on1 | CN(C)c1[c]c(C(=O)O)on1 + [H] | 507.6 |
| H | CN(C)c1ccon1 | CN(C)c1[c]con1 + [H] | 503.9 |
| methylthio | CSc1cc(N(C)C)no1 | CSc1[c]c(N(C)C)no1 + [H] | 505.2 |
| acetyl | CC(=O)c1cc(N(C)C)no1 | CC(=O)c1[c]c(N(C)C)no1 + [H] | 507.6 |